**Computed electron affinities of radicals (gas phase, 298.15 K, ±1.9 kJ/mol)**

radical,anion,electron affinity (kJ/mol)
FC(F)C1C[N]SC1,FC(F)C1C[N-]SC1,102